Vibrations (calculated, gas phase, harmonic)

C#CNC(=O)NOC(F)(F)F, C4H3F3N2O2:

Vibrational wavenumbers, cm⁻¹: 39, 61, 85, 117, 138, 225, 278, 380, 399, 410, 437, 452, 518, 550, 586, 624, 656, 690, 718, 728, 818, 902, 966, 1104, 1144, 1242, 1261, 1297, 1309, 1448, 1546, 1819, 2230, 3474, 3560, 3644
Zero-point energy: 214 kJ/mol
Entropy at 298.15 K (vibrations below 60 cm^-1 counted as 60): 428.3 J/(mol K)
Rotational constants (GHz): 2.362, 0.600, 0.524

CC(=O)O[C@H]1C=C(C(N)=O)C1, C7H9NO3:

Vibrational wavenumbers, cm⁻¹: 32, 49, 54, 74, 127, 162, 185, 191, 276, 341, 379, 422, 502, 544, 547, 612, 640, 672, 746, 830, 886, 911, 955, 992, 1016, 1040, 1074, 1076, 1086, 1144, 1175, 1215, 1237, 1279, 1289, 1373, 1409, 1416, 1481, 1484, 1488, 1623, 1649, 1757, 1796, 3067, 3084, 3098, 3142, 3145, 3183, 3214, 3609, 3747
Zero-point energy: 410 kJ/mol
Entropy at 298.15 K (vibrations below 60 cm^-1 counted as 60): 452.8 J/(mol K)
Rotational constants (GHz): 3.108, 0.498, 0.462

CO/C(CCN)=N/CC=O, C6H12N2O2:

Vibrational wavenumbers, cm⁻¹: 40, 66, 97, 107, 156, 174, 205, 232, 253, 317, 346, 405, 436, 475, 516, 628, 678, 755, 823, 854, 906, 981, 999, 1056, 1064, 1106, 1110, 1115, 1166, 1185, 1223, 1245, 1274, 1319, 1329, 1350, 1384, 1414, 1427, 1478, 1484, 1490, 1504, 1509, 1520, 1667, 1722, 1770, 2972, 3003, 3037, 3058, 3064, 3086, 3101, 3127, 3137, 3168, 3503, 3595
Zero-point energy: 492 kJ/mol
Entropy at 298.15 K (vibrations below 60 cm^-1 counted as 60): 439.2 J/(mol K)
Rotational constants (GHz): 1.682, 1.048, 0.764

CCO[C@]1(/C=N/C[C@H]2CS2)CC[C@@H](Br)C1, C11H18BrNOS:

Vibrational wavenumbers, cm⁻¹: 14, 20, 41, 50, 68, 89, 96, 135, 168, 213, 230, 245, 267, 311, 316, 343, 371, 386, 419, 467, 517, 538, 589, 638, 652, 674, 709, 805, 822, 857, 866, 887, 927, 931, 946, 961, 984, 1004, 1013, 1030, 1054, 1059, 1070, 1093, 1119, 1121, 1138, 1160, 1164, 1180, 1188, 1205, 1244, 1258, 1267, 1276, 1290, 1316, 1326, 1332, 1348, 1374, 1383, 1404, 1419, 1436, 1468, 1479, 1486, 1490, 1492, 1492, 1508, 1535, 1726, 2987, 3003, 3008, 3041, 3044, 3049, 3061, 3062, 3063, 3124, 3129, 3130, 3133, 3134, 3140, 3144, 3170, 3229
Zero-point energy: 731 kJ/mol
Entropy at 298.15 K (vibrations below 60 cm^-1 counted as 60): 553.4 J/(mol K)
Rotational constants (GHz): 0.553, 0.225, 0.172

FC(F)(F)O[C@H]1CCC[C@H]1NC[C@@H]1CCCCc2cccnc2C1, C18H25F3N2O:

Vibrational wavenumbers, cm⁻¹: 13, 18, 30, 44, 56, 60, 87, 98, 105, 135, 141, 178, 195, 205, 218, 226, 265, 278, 310, 330, 381, 417, 427, 432, 439, 447, 476, 511, 514, 541, 559, 594, 612, 621, 631, 639, 682, 715, 731, 767, 773, 795, 807, 811, 836, 839, 862, 874, 902, 906, 908, 912, 946, 961, 965, 970, 994, 1007, 1017, 1025, 1039, 1048, 1070, 1078, 1096, 1106, 1114, 1135, 1150, 1158, 1167, 1172, 1180, 1181, 1196, 1220, 1226, 1249, 1252, 1257, 1263, 1268, 1273, 1292, 1300, 1302, 1304, 1308, 1319, 1320, 1329, 1340, 1358, 1362, 1373, 1377, 1386, 1392, 1396, 1404, 1415, 1424, 1471, 1486, 1487, 1490, 1492, 1494, 1495, 1498, 1509, 1509, 1516, 1520, 1621, 1635, 2970, 3010, 3018, 3022, 3023, 3035, 3036, 3040, 3052, 3056, 3062, 3064, 3068, 3076, 3080, 3095, 3102, 3109, 3111, 3125, 3134, 3168, 3173, 3206, 3504
Zero-point energy: 1097 kJ/mol
Entropy at 298.15 K (vibrations below 60 cm^-1 counted as 60): 646.0 J/(mol K)
Rotational constants (GHz): 0.432, 0.109, 0.093